Proton affinities of O=C(O)n1cccc1, calculated (gas phase, 298.15 K, ±1.9 kJ/mol)

ion formed: atom; proton affinity (kJ/mol)
OC(=[OH+])n1cccc1: O; 799.2